## Calculated enthalpies of isomers of C7H8F4O2 (isolated molecules, 298.15 K, ±1 kJ/mol)

isomer: relative enthalpy (kJ/mol)
- O=C[C@@H]1C[C@H](F)C[C@H]1OC(F)(F)F: 0
- O=C[C@@H]1C[C@@H](F)C[C@@H]1OC(F)(F)F: 2
- O=C[C@@H]1C[C@@H](F)C[C@H]1OC(F)(F)F: 4
- O=C[C@@H]1C[C@H](F)C[C@@H]1OC(F)(F)F: 10